Reaction energies (computed, isolated molecules, 298.15 K, machine-learned potential, ±0.6 kcal/mol):

| reaction | type | heat of reaction (kcal/mol) | ΔG (kcal/mol) |
| --- | --- | --- | --- |
| [N-]=[N+]=NC=CCF + Cl -> [N-]=[N+]=NC(Cl)CCF | addition of hydrogen chloride to the C=C bond | -14.6 | -3.7 |
| [N-]=[N+]=NC=CCF + [H][H] -> [N-]=[N+]=NCCCF | hydrogenation of the C=C bond | -28.0 | -19.2 |
| [N-]=[N+]=NC=CCF + O -> [N-]=[N+]=NC(O)CCF | addition of water to the C=C bond | -14.5 | -2.6 |
| [N-]=[N+]=NC=CCF + BrBr -> [N-]=[N+]=NC(Br)C(Br)CF | addition of bromine to the C=C bond | -24.6 | -12.8 |
| C#CC1CCCC(N)O1 + ClCl -> C#CC1(Cl)CCCC(N)O1 + Cl | chlorination of a saturated carbon | -31.2 | -30.5 |
| C#CC1CCCC(N)O1 + C -> C#C + CC1CCCC(N)O1 | exchange of groups with methane | 3.0 | 3.0 |
| C#CC1CCCC(N)O1 + [H][H] -> C=CC1CCCC(N)O1 | hydrogenation of the C#C bond to C=C | -42.6 | -33.8 |
| C#CC1CCCC(N)O1 + ClCl -> C#CC1CCCC(N)(Cl)O1 + Cl | chlorination of a saturated carbon | -34.8 | -34.1 |
| OC1OC1OC(F)(F)F -> O=C1OC1OC(F)(F)F + [H][H] | loss of hydrogen from the alcohol | 20.9 | 12.0 |
| OC1OC1OC(F)(F)F + O -> OC(O)C(O)OC(F)(F)F | opening of the epoxide with water | -28.4 | -17.4 |
| OC1OC1OC(F)(F)F + ClCl -> OC1(Cl)OC1OC(F)(F)F + Cl | chlorination of a saturated carbon | -27.2 | -26.8 |
| COC(=O)C1=NCCO1 + ClCl -> O=C(OCCl)C1=NCCO1 + Cl | chlorination of a saturated carbon | -27.6 | -26.8 |
| COC(=O)C1=NCCO1 + C -> CC1=NCCO1 + COC=O | exchange of groups with methane | -1.9 | -3.8 |
| COC(=O)C1=NCCO1 + O -> CO + O=C(O)C1=NCCO1 | hydrolysis of the C(=O)-O bond | 3.0 | 2.1 |
| COC(=O)C1=NCCO1 + ClCl -> COC(=O)C1=NC(Cl)CO1 + Cl | chlorination of a saturated carbon | -29.7 | -28.6 |
| OC1=NNCC1 + [H][H] -> OC1CCNN1 | hydrogenation of the C=N bond | -12.0 | -3.7 |
| OC1=NNCC1 + ClCl -> OC1=NNC(Cl)C1 + Cl | chlorination of a saturated carbon | -33.9 | -33.4 |
| OC1=NNCC1 + ClCl -> OC1=NNCC1Cl + Cl | chlorination of a saturated carbon | -27.1 | -26.7 |
| CCC(O)CBr + C -> CCC + OCCBr | exchange of groups with methane | 7.1 | 5.4 |
| CCC(O)CBr + Cl -> CCC(O)CCl + Br | exchange of bromine for chlorine | 2.2 | 2.2 |
| CCC(O)CBr -> C=C(O)CC + Br | loss of hydrogen bromide | 12.8 | 2.3 |
| CCC(O)CBr -> CC=CCBr + O | loss of water | 11.2 | -0.5 |
| C=C(C1CCC1)C1CC1 + C -> C=CC1CCC1 + CC1CC1 | exchange of groups with methane | 6.1 | 3.9 |
| C=C(C1CCC1)C1CC1 + BrBr -> BrCC(Br)(C1CCC1)C1CC1 | addition of bromine to the C=C bond | -29.1 | -16.9 |
| C=C(C1CCC1)C1CC1 + [H][H] -> C=C(C(C)C)C1CCC1 | opening of the three-membered ring with hydrogen | -35.9 | -27.6 |
| C=C(C1CCC1)C1CC1 + Br -> CC(Br)(C1CCC1)C1CC1 | addition of hydrogen bromide to the C=C bond | -19.5 | -7.9 |
| C#CC=C=O + [H][H] -> C=CC=C=O | hydrogenation of the C#C bond to C=C | -42.9 | -34.0 |
| C#CC=C=O + C -> C#CC + C=C=O | exchange of groups with methane | 1.1 | 0.6 |
| C#CC=C=O + C -> C#C + CC=C=O | exchange of groups with methane | 7.9 | 7.6 |
| O=C(O)C1COOO1 -> C1COOO1 + O=C=O | loss of carbon dioxide | -8.8 | -19.7 |
| O=C(O)C1COOO1 + ClCl -> O=C(O)C1(Cl)COOO1 + Cl | chlorination of a saturated carbon | -25.9 | -25.1 |
| O=C(O)C1COOO1 + CN -> CNC(=O)C1COOO1 + O | condensation of the acid with methylamine | -11.8 | -11.5 |
| O=C(O)C1COOO1 + CO -> COC(=O)C1COOO1 + O | esterification with methanol | -5.4 | -4.3 |
| N#Cc1nc(Br)cs1 + ClCl -> N#Cc1nc(Br)c(Cl)s1 + Cl | chlorination of the aromatic ring | -23.1 | -22.7 |
| N#Cc1nc(Br)cs1 + C -> C#N + Cc1nc(Br)cs1 | exchange of groups with methane | 0.3 | -0.8 |
| N#Cc1nc(Br)cs1 + Cl -> N#Cc1nc(Cl)cs1 + Br | exchange of bromine for chlorine | 0.9 | 0.9 |
| N#Cc1nc(Br)cs1 + O[N+](=O)[O-] -> N#Cc1nc(Br)c([N+](=O)[O-])s1 + O | nitration of the aromatic ring with nitric acid | -17.9 | -16.6 |
| C#CCNCC=C + Br -> C#CCNCCCBr | addition of hydrogen bromide to the C=C bond | -17.2 | -6.2 |
| C#CCNCC=C + BrBr -> C#CCNCC(Br)CBr | addition of bromine to the C=C bond | -30.9 | -19.3 |
| C#CCNCC=C + O -> C#CCNCCCO | addition of water to the C=C bond | -11.1 | 0.6 |
| C#CCNCC=C + Cl -> C#CCNCC(C)Cl | addition of hydrogen chloride to the C=C bond | -17.8 | -7.0 |